Bond dissociation enthalpies (computed, gas phase, 298.15 K, some bonds left out, from a machine-learned potential, ±2 kJ/mol):

ON=C(C[SiH3])c1ccc(C(F)(F)F)cc1:

bond	radicals formed	bond dissociation enthalpy (kJ/mol)
C-F	ON=C(C[SiH3])c1ccc([C](F)F)cc1 + [F] (fluorine atom)	492
C-H	ON=C(C[SiH3])c1c[c]c(C(F)(F)F)cc1 + [H] (hydrogen atom)	477
C-H	ON=C(C[SiH3])c1[c]cc(C(F)(F)F)cc1 + [H] (hydrogen atom)	470
C-C	ON=C(C[SiH3])c1cc[c]cc1 + F[C](F)F	463
C-C	ON=[C]C[SiH3] + FC(F)(F)c1cc[c]cc1	461
Si-H	ON=C(C[SiH2])c1ccc(C(F)(F)F)cc1 + [H] (hydrogen atom)	386
C-H	ON=C([CH][SiH3])c1ccc(C(F)(F)F)cc1 + [H] (hydrogen atom)	375
O-H	[O]N=C(C[SiH3])c1ccc(C(F)(F)F)cc1 + [H] (hydrogen atom)	355
C-Si	[CH2]C(=NO)c1ccc(C(F)(F)F)cc1 + [SiH3]	316
N-O	[OH] (hydroxyl radical) + [N]=C(C[SiH3])c1ccc(C(F)(F)F)cc1	270

O=CCC(CS)c1ccc(Cl)cc1:

bond	radicals formed	bond dissociation enthalpy (kJ/mol)
C-H	O=CCC(CS)c1c[c]c(Cl)cc1 + [H] (hydrogen atom)	477
C-H	O=CCC(CS)c1[c]cc(Cl)cc1 + [H] (hydrogen atom)	468
C-C	O=CC[CH]CS + Clc1cc[c]cc1	423
C-Cl	O=CCC(CS)c1cc[c]cc1 + [Cl] (chlorine atom)	406
C-H	O=CCC([CH]S)c1ccc(Cl)cc1 + [H] (hydrogen atom)	393
C-H	O=C[CH]C(CS)c1ccc(Cl)cc1 + [H] (hydrogen atom)	382
C-H	O=[C]CC(CS)c1ccc(Cl)cc1 + [H] (hydrogen atom)	374
S-H	O=CCC(C[S])c1ccc(Cl)cc1 + [H] (hydrogen atom)	365
C-H	O=CC[C](CS)c1ccc(Cl)cc1 + [H] (hydrogen atom)	363
C-C	[CH]=O (formyl radical) + [CH2]C(CS)c1ccc(Cl)cc1	349
C-S	[CH2]C(CC=O)c1ccc(Cl)cc1 + [SH] (sulfanyl radical)	315
C-C	O=CC[CH]c1ccc(Cl)cc1 + [CH2]S	297
C-C	[CH2]C=O + SC[CH]c1ccc(Cl)cc1	291

Brc1ccncc1Br:

bond	radicals formed	bond dissociation enthalpy (kJ/mol)
C-H	Brc1[c]cncc1Br + [H] (hydrogen atom)	477
C-H	Brc1c[c]ncc1Br + [H] (hydrogen atom)	453
C-H	Brc1[c]nccc1Br + [H] (hydrogen atom)	453
C-Br	Brc1[c]cncc1 + [Br] (bromine atom)	340
C-Br	[Br] (bromine atom) + Brc1[c]ccnc1	338